Computed enthalpies of isomers (isolated molecules, 298.15 K, from a machine-learned potential, ±1 kJ/mol)

**C10H12BrNO**

isomer: enthalpy above the lowest of these (kJ/mol)
CO/C(Cc1ccccc1)=N/CBr: 0
CO/C(Cc1ccccc1)=N\CBr: 17

**C14H15NS**

C#CC[C@@H](C=C)S/C=C/c1ccc(N)cc1: 0
C#CC[C@@H](C=C)S/C=C\c1ccc(N)cc1: 3

**C4H7FO2S**

CS(=O)(=O)C/C=C\F: 0
CS(=O)(=O)C/C=C/F: 5

**C8H7F3O3**

O[C@@H](/C=C\OC(F)(F)F)c1ccco1: 3
O[C@@H](/C=C/OC(F)(F)F)c1ccco1: 0

**C8H11NO**

N#C[C@@H]1C[C@@H](C2CC2)CO1: 0
N#C[C@@H]1C[C@H](C2CC2)CO1: 1

**C12H16N2O4**

COC(=O)[C@@H]1NCC[C@@H]2c3nocc3CC[C@H]2O1: 0
COC(=O)[C@@H]1NCC[C@H]2c3nocc3CC[C@H]2O1: 2
COC(=O)[C@@H]1NCC[C@H]2c3nocc3CC[C@@H]2O1: 13
COC(=O)[C@@H]1NCC[C@@H]2c3nocc3CC[C@@H]2O1: 10